Bonds broken and formed (computed, gas phase, 298.15 K, bond dissociation enthalpies in kJ/mol, machine-learned potential, ±2 kJ/mol):

CC(C)(C)c1ncc(Cc2ccccc2)cn1 + methane (C) -> ethylbenzene (CCc1ccccc1) + CC(C)(C)c1ncccn1: ΔH 23.4 kJ/mol
  broken: C-C in CC(C)(C)c1ncc(Cc2ccccc2)cn1 387.6, C-H in methane (C) 438.0
  formed: C-C in ethylbenzene (CCc1ccccc1) 324.2, C-H in CC(C)(C)c1ncccn1 478.0

C=CCC#CCC=C + water (O) -> C=CCC#CCO + ethylene (C=C): ΔH 69.8 kJ/mol
  broken: C-C in C=CCC#CCC=C 373.3, O-H in water (O) 496.4
  formed: C-O in C=CCC#CCO 337.8, C-H in ethylene (C=C) 462.1

CC(=O)OC(N)CCCl + bromine (BrBr) -> CC(=O)OC(N)Br + ClCCBr: ΔH -8.1 kJ/mol
  broken: C-C in CC(=O)OC(N)CCCl 374.7, Br-Br in bromine (BrBr) 192.5
  formed: C-Br in CC(=O)OC(N)Br 282.0, C-Br in ClCCBr 293.3